Relaxed molecules: calculated positions (Å); atoms in the order of the SMILES, hydrogens last

atom,x (Å),y (Å),z (Å)
C1,-1.900,1.826,1.609
O2,-1.762,0.930,0.499
C3,-0.637,1.098,-0.213
O4,0.194,1.932,0.047
C5,-0.531,0.094,-1.318
P6,0.648,-1.256,-0.957
C7,2.253,-0.453,-0.906
C8,0.292,-1.728,0.742
O9,0.533,-2.354,-1.931
H10,-1.904,2.856,1.261
H11,-2.846,1.571,2.071
H12,-1.079,1.690,2.308
H13,-0.174,0.587,-2.221
H14,-1.491,-0.378,-1.517
H15,2.990,-1.159,-0.529
H16,2.527,-0.169,-1.921
H17,2.226,0.436,-0.278
H18,0.965,-2.539,1.016
H19,0.432,-0.897,1.433
H20,-0.733,-2.085,0.806

SMILES: COC(=O)CP(C)(C)=O


atom,x (Å),y (Å),z (Å)
C1,-0.449,-1.450,-0.121
N2,-0.907,-0.355,0.710
C3,-2.280,-0.507,1.149
C4,-0.512,0.937,0.443
C5,0.455,1.451,-0.345
C6,1.467,0.753,-1.218
C7,2.632,0.290,-0.381
O8,2.976,-0.863,-0.269
H9,-0.790,-2.382,0.325
H10,0.636,-1.478,-0.167
H11,-0.854,-1.391,-1.139
H12,-2.987,-0.490,0.311
H13,-2.390,-1.455,1.672
H14,-2.539,0.296,1.835
H15,-1.088,1.660,1.010
H16,0.555,2.525,-0.278
H17,1.070,-0.097,-1.765
H18,1.850,1.471,-1.946
H19,3.157,1.087,0.176

SMILES: CN(C)/C=C\CC=O


atom,x (Å),y (Å),z (Å)
C1,1.545,1.635,-1.426
C2,1.833,0.266,-0.900
O3,2.667,-0.033,-0.093
O4,0.968,-0.637,-1.455
C5,1.022,-1.929,-0.920
C6,1.421,-2.883,-1.741
O7,1.748,-3.745,-2.454
C8,0.575,-2.200,0.481
C9,-0.869,-1.765,0.766
C10,-1.080,-0.271,0.771
C11,-1.955,0.333,-0.129
C12,-2.167,1.707,-0.107
C13,-1.498,2.502,0.818
C14,-0.616,1.911,1.716
C15,-0.410,0.536,1.693
H16,1.434,1.608,-2.507
H17,2.345,2.307,-1.136
H18,0.602,1.974,-0.997
H19,1.258,-1.710,1.176
H20,0.664,-3.274,0.654
H21,-1.146,-2.161,1.745
H22,-1.535,-2.223,0.034
H23,-2.472,-0.280,-0.856
H24,-2.853,2.157,-0.812
H25,-1.663,3.569,0.840
H26,-0.090,2.518,2.440
H27,0.277,0.087,2.400

SMILES: CC(=O)OC(=C=O)CCc1ccccc1